Bonds broken and formed, computed (gas phase, 298.15 K, bond dissociation enthalpies in kJ/mol, machine-learned potential, ±2 kJ/mol)

CC(C)c1ccc(CC(=O)O)cc1 + O -> CC(C)O + O=C(O)Cc1ccccc1; broken C-C in CC(C)c1ccc(CC(=O)O)cc1 423, O-H in O 496; formed C-O in CC(C)O 399, C-H in O=C(O)Cc1ccccc1 473; ΔH 919 - 872 = 47 kJ/mol